Geometry and vibrations of CC(=O)Nc1ccc(C(C)C)o1, C9H13NO2, calculated (isolated molecules, Å, at the energy minimum)

25
C9H13NO2
C -3.4585 3.1913 -0.3203
C -2.0244 2.8377 -0.0166
O -1.1851 3.6750 0.2446
N -1.7359 1.4997 -0.0557
C -0.4797 0.9685 0.1928
C 0.7245 1.4819 0.5358
C 1.5975 0.3413 0.6270
C 0.8640 -0.7586 0.3357
C 1.1559 -2.2151 0.2364
C 2.5968 -2.4941 0.6413
C 0.8734 -2.7362 -1.1729
O -0.4338 -0.3805 0.0626
H -4.0781 2.3269 -0.5478
H -3.8725 3.7139 0.5389
H -3.4715 3.8760 -1.1647
H -2.4621 0.8420 -0.2747
H 0.9448 2.5193 0.6947
H 2.6427 0.3522 0.8798
H 0.4910 -2.7369 0.9320
H 3.2874 -1.9870 -0.0333
H 2.8001 -3.5626 0.5888
H 2.7995 -2.1559 1.6564
H 1.5355 -2.2511 -1.8909
H -0.1545 -2.5360 -1.4687
H 1.0431 -3.8116 -1.2211

Frequencies (harmonic, cm-1): 22, 45, 48, 98, 111, 142, 202, 234, 262, 278, 306, 356, 370, 427, 447, 487, 585, 617, 624, 657, 695, 790, 804, 849, 894, 935, 945, 979, 986, 1005, 1030, 1036, 1058, 1103, 1144, 1175, 1225, 1230, 1258, 1285, 1344, 1357, 1391, 1404, 1410, 1421, 1479, 1496, 1497, 1498, 1509, 1520, 1567, 1632, 1668, 1760, 3018, 3036, 3039, 3059, 3110, 3115, 3123, 3127, 3146, 3147, 3264, 3306, 3657
Zero-point energy: 131.3 kcal/mol
Entropy at 298.15 K (vibrations below 60 cm^-1 counted as 60): 469.5 J/(mol K)
Rotational constants (GHz): 2.758, 0.426, 0.381